Calculated conformers of c1coc(CN[C@@H]2CCC[C@@H]3CNCN[C@@H]32)c1 (isolated molecules, atoms numbered as in the SMILES, hydrogens last, machine-learned potential, ±0.1 kcal/mol):

| conformer | shape | ΔE (kcal/mol) |
| --- | --- | --- |
| 1 | O3-C4-C5-N6 163°; C4-C5-N6-C7 -82°; C5-N6-C7-C8 -81° | 0.00 |
| 2 | O3-C4-C5-N6 -65°; C4-C5-N6-C7 170°; C5-N6-C7-C8 -76° | 0.37 |
| 3 | O3-C4-C5-N6 65°; C4-C5-N6-C7 178°; C5-N6-C7-C8 -74°; N6 on C7 axial; C12 on C11 axial; N15 on C16 equatorial; C10 on C11 equatorial; C7 on C16 axial | 1.68 |
| 4 | O3-C4-C5-N6 -159°; C4-C5-N6-C7 76°; C5-N6-C7-C8 -172° | 2.32 |
| 5 | O3-C4-C5-N6 -169°; C4-C5-N6-C7 -174°; C5-N6-C7-C8 -142° | 2.57 |